Enthalpies of isomers (computed, isolated molecules, 298.15 K)

C13H19N7O2 (±0.3 kcal/mol):

isomer	relative enthalpy (kcal/mol)
CCO/C(=N/OCNc1nnn[nH]1)c1cccc(C(C)C)n1	0.0
CCO/C(=N\OCNc1nnn[nH]1)c1cccc(C(C)C)n1	0.4

C7H8F3NO2S (±0.6 kcal/mol):

isomer	relative enthalpy (kcal/mol)
C=C[C@H](OC(F)(F)F)S/C=C\C(N)=O	0.0
C[C@]1(COC(F)(F)F)C[C@H](C#N)SO1	7.1

C7H11F (±0.18 kcal/mol):

isomer	relative enthalpy (kcal/mol)
FC/C=C/C1CCC1	0.0
FC/C=C\C1CCC1	1.7